## Heats of reaction (calculated, isolated molecules, 298.15 K, machine-learned potential, ±0.5 kcal/mol)

reaction,heat of reaction (kcal/mol)
O=NOC(F)Cl + hydrogen chloride (Cl) → O=NOCF + chlorine (ClCl),28.0